Isomers, computed (isolated molecules, 298.15 K)

C10H13N5S (±1.1 kJ/mol):

| isomer | relative enthalpy (kJ/mol) |
| --- | --- |
| CC(C)(C/C=N/c1nnsn1)n1cccc1 | 0 |
| CC(C)(C/C=N\c1nnsn1)n1cccc1 | 8 |

C5H10N2O (±1.5 kJ/mol):

| isomer | relative enthalpy (kJ/mol) |
| --- | --- |
| C=C(C)CN(C)N=O | 0 |
| C=CCCN(C)N=O | 16 |

C14H15NO (±3 kJ/mol):

| isomer | relative enthalpy (kJ/mol) |
| --- | --- |
| CCc1ccc2cccc(NC(C)=O)c2c1 | 0 |
| CC(C)(C)c1ccc2ccc(C=O)nc2c1 | 60 |
| NC(=O)/C=C/C=C/C=C/Cc1ccccc1 | 151 |
| CN(/C=C/c1ccccc1)Cc1ccco1 | 228 |

C8H16N2O2S (±1 kJ/mol):

| isomer | relative enthalpy (kJ/mol) |
| --- | --- |
| OCC[C@H]1CN[C@@H](S)C[C@H]1/C=N/O | 0 |
| OCC[C@H]1CN[C@H](S)C[C@@H]1/C=N\O | 2 |
| OCC[C@H]1CN[C@H](S)C[C@H]1/C=N/O | 4 |
| OCC[C@H]1CN[C@H](S)C[C@@H]1/C=N/O | 7 |

C4H8N4OS (±1.9 kJ/mol):

| isomer | relative enthalpy (kJ/mol) |
| --- | --- |
| CN(CCO)c1nnsn1 | 0 |
| CNCSc1nn[nH]c1O | 14 |
| OCCCSc1nnn[nH]1 | 33 |
| CSc1ncn(CNO)n1 | 80 |
| CN(C)c1nnsc1NO | 184 |

C15H22N2O4S (±1.3 kJ/mol):

| isomer | relative enthalpy (kJ/mol) |
| --- | --- |
| CC(=O)[C@]1(O)Cc2ocnc2[C@H](SC[C@H]2NCC[C@@]2(C)O)C1 | 0 |
| CC(=O)[C@]1(O)Cc2ocnc2[C@H](SC[C@H]2NCC[C@]2(C)O)C1 | 5 |
| CC(=O)[C@]1(O)Cc2ocnc2[C@H](SC[C@@H]2NCC[C@@]2(C)O)C1 | 7 |
| CC(=O)[C@]1(O)Cc2ocnc2[C@H](SC[C@@H]2NCC[C@]2(C)O)C1 | 8 |